Calculated bond lengths and angles (isolated molecules, atoms numbered as in the SMILES, hydrogens last)

CC(C)[C@H](Cc1ccccc1F)c1nnc(N)o1:

{"bond": "C1-C2", "length_angstrom": 1.524}
{"bond": "C2-C3", "length_angstrom": 1.524}
{"bond": "C2-C4", "length_angstrom": 1.543}
{"bond": "C4-C5", "length_angstrom": 1.536}
{"bond": "C5-C6", "length_angstrom": 1.501}
{"bond": "C6:C7", "length_angstrom": 1.395}
{"bond": "C7:C8", "length_angstrom": 1.391}
{"bond": "C8:C9", "length_angstrom": 1.390}
{"bond": "C9:C10", "length_angstrom": 1.391}
{"bond": "C10:C11", "length_angstrom": 1.381}
{"bond": "C11-F12", "length_angstrom": 1.350}
{"bond": "C4-C13", "length_angstrom": 1.490}
{"bond": "C13:N14", "length_angstrom": 1.285}
{"bond": "N14:N15", "length_angstrom": 1.408}
{"bond": "N15:C16", "length_angstrom": 1.289}
{"bond": "C16-N17", "length_angstrom": 1.368}
{"bond": "C16:O18", "length_angstrom": 1.349}
{"bond": "C11:C6", "length_angstrom": 1.389}
{"bond": "O18:C13", "length_angstrom": 1.373}

{"angle": "C1-C2-C3", "value_degrees": 110.6}
{"angle": "C1-C2-C4", "value_degrees": 112.9}
{"angle": "C3-C2-C4", "value_degrees": 110.9}
{"angle": "C2-C4-C5", "value_degrees": 112.6}
{"angle": "C2-C4-C13", "value_degrees": 112.1}
{"angle": "C5-C4-C13", "value_degrees": 109.5}
{"angle": "C4-C5-C6", "value_degrees": 111.8}
{"angle": "C5-C6-C7", "value_degrees": 122.4}
{"angle": "C5-C6-C11", "value_degrees": 120.7}
{"angle": "C7-C6-C11", "value_degrees": 116.8}
{"angle": "C6-C7-C8", "value_degrees": 121.2}
{"angle": "C7-C8-C9", "value_degrees": 120.1}
{"angle": "C8-C9-C10", "value_degrees": 120.0}
{"angle": "C9-C10-C11", "value_degrees": 118.4}

CC(C)[C@H](Cc1ccco1)C1(Oc2ccccc2)CCCC1:

{"bond": "C1-C2", "length_angstrom": 1.529}
{"bond": "C2-C3", "length_angstrom": 1.527}
{"bond": "C2-C4", "length_angstrom": 1.549}
{"bond": "C4-C5", "length_angstrom": 1.538}
{"bond": "C5-C6", "length_angstrom": 1.485}
{"bond": "C6:C7", "length_angstrom": 1.357}
{"bond": "C7:C8", "length_angstrom": 1.433}
{"bond": "C8:C9", "length_angstrom": 1.354}
{"bond": "C9:O10", "length_angstrom": 1.361}
{"bond": "C4-C11", "length_angstrom": 1.537}
{"bond": "C11-O12", "length_angstrom": 1.451}
{"bond": "O12-C13", "length_angstrom": 1.371}
{"bond": "C13:C14", "length_angstrom": 1.393}
{"bond": "C14:C15", "length_angstrom": 1.390}
{"bond": "C15:C16", "length_angstrom": 1.391}
{"bond": "C16:C17", "length_angstrom": 1.391}
{"bond": "C17:C18", "length_angstrom": 1.391}
{"bond": "C11-C19", "length_angstrom": 1.543}
{"bond": "C19-C20", "length_angstrom": 1.542}
{"bond": "C20-C21", "length_angstrom": 1.541}
{"bond": "C21-C22", "length_angstrom": 1.531}
{"bond": "O10:C6", "length_angstrom": 1.365}
{"bond": "C22-C11", "length_angstrom": 1.536}
{"bond": "C18:C13", "length_angstrom": 1.393}

{"angle": "C1-C2-C3", "value_degrees": 109.9}
{"angle": "C1-C2-C4", "value_degrees": 111.4}
{"angle": "C3-C2-C4", "value_degrees": 114.7}
{"angle": "C2-C4-C5", "value_degrees": 113.9}
{"angle": "C2-C4-C11", "value_degrees": 113.5}
{"angle": "C5-C4-C11", "value_degrees": 110.3}
{"angle": "C4-C5-C6", "value_degrees": 113.7}
{"angle": "C5-C6-C7", "value_degrees": 134.0}
{"angle": "C5-C6-O10", "value_degrees": 116.3}
{"angle": "C7-C6-O10", "value_degrees": 109.8}
{"angle": "C6-C7-C8", "value_degrees": 106.6}
{"angle": "C7-C8-C9", "value_degrees": 105.9}
{"angle": "C8-C9-O10", "value_degrees": 110.5}
{"angle": "C9-O10-C6", "value_degrees": 107.1}